Computed positions (Å), relaxed molecules. Atoms in no particular order

atom x y z
H1 -1.185 2.583 -0.796
C2 -0.055 0.315 -0.160
N3 -0.623 -1.979 -0.829
C4 -0.098 -1.183 0.019
H5 -1.154 2.231 -2.538
H6 -0.990 -1.438 -1.612
H7 0.433 -2.829 1.299
C8 1.074 -1.040 2.209
H9 0.371 2.421 -1.644
O10 -0.679 0.656 -1.368
H11 1.150 0.038 2.170
C12 -0.657 2.049 -1.591
H13 -0.560 0.800 0.685
C14 0.496 -1.750 1.235
H15 1.489 -1.528 3.078
H16 0.989 0.655 -0.156

Bonds of each atom but hydrogen, with their lengths:
C2: C4 1.509, O10 1.402, H13 1.097, H16 1.098
N3: C4 1.276, H6 1.020
C4: C2 1.509, N3 1.276, C14 1.467
C8: H11 1.081, C14 1.337, H15 1.080
O10: C2 1.402, C12 1.411
C12: H1 1.094, H5 1.085, H9 1.095, O10 1.411
C14: C4 1.467, H7 1.083, C8 1.337

Double bonds: N3=C4, C8=C14

SMILES: C=CC(=N)COC

Atoms in the order of the SMILES: C8, C14, C4, N3, C2, O10, C12

---

atom x y z
C1 -1.073 -0.534 0.534
C2 -1.172 -2.716 1.641
H3 -0.117 -2.877 1.462
C4 0.473 1.483 -0.852
H5 3.631 2.021 -0.899
H6 -0.014 -0.679 0.345
C7 3.074 1.214 -1.369
H8 3.247 1.262 -2.443
C9 -0.946 1.672 -0.593
O10 -1.519 2.685 -0.955
H11 -1.715 -3.491 2.160
H12 -2.713 0.788 0.281
H13 -2.833 -1.447 1.419
C14 -1.661 0.599 0.116
C15 1.652 1.349 -1.080
H16 3.459 0.267 -0.999
C17 -1.776 -1.593 1.231

Bonds of each atom but hydrogen, with their lengths:
C1: H6 1.085, C14 1.343, C17 1.450
C2: H3 1.082, H11 1.079, C17 1.339
C4: C9 1.455, C15 1.208
C7: H5 1.087, H8 1.089, C15 1.457, H16 1.087
C9: C4 1.455, O10 1.219, C14 1.471
O10: C9 1.219
C14: C1 1.343, C9 1.471, H12 1.082
C15: C4 1.208, C7 1.457
C17: C1 1.450, C2 1.339, H13 1.083

Double bonds: C1=C14, C2=C17, C9=O10
Triple bond: C4#C15

SMILES: C=C/C=C/C(=O)C#CC

Atoms in the order of the SMILES: C2, C17, C1, C14, C9, O10, C4, C15, C7